Conformers of O=C1OC[C@H](c2ccc([N+](=O)[O-])cc2)[C@H]1S, computed (gas phase, atoms numbered as in the SMILES, hydrogens last, ±0.1 kcal/mol):

conformer	shape	relative energy (kcal/mol)
1	C4-C5-C6-C7 147°; C8-C9-N10-O11 -179°; C5-C15-S16-H25 162°	0.00
2	C4-C5-C6-C7 124°; C8-C9-N10-O11 0°; C5-C15-S16-H25 148°	0.09
3	C4-C5-C6-C7 124°; C8-C9-N10-O11 0°; C5-C15-S16-H25 -62°	0.99
4	C4-C5-C6-C7 148°; C8-C9-N10-O11 1°; C5-C15-S16-H25 66°	1.60
5	C4-C5-C6-C7 144°; C8-C9-N10-O11 -179°; C5-C15-S16-H25 -64°	1.97